Electron affinities of radicals (calculated, gas phase, 298.15 K, machine-learned potential, ±0.5 kcal/mol)

radical: anion, electron affinity (kcal/mol)
CN(C)CNC(=O)[C](N)C1CC1: CN(C)CNC(=O)[C-](N)C1CC1, 22.3
CN(C)CNC(=O)C([NH])C1CC1: CN(C)CNC(=O)C([NH-])C1CC1, 42.6
COC(=O)[CH]C(O)CN: COC(=O)[CH-]C(O)CN, 48.0
COCC(CC[O])Cc1ccccc1: COCC(CC[O-])Cc1ccccc1, 49.1
COC(=O)CC([O])CN: COC(=O)CC([O-])CN, 56.6
CN(C)C[N]C(=O)C(N)C1CC1: CN(C)C[N-]C(=O)C(N)C1CC1, 69.4